Acidities of CCCC(=O)OCF, calculated (isolated molecules, 298.15 K, ±0.02 eV)

ion formed: atom, deprotonation enthalpy (eV)
- CC[CH-]C(=O)OCF: C, 15.716